Computed positions (Å) and forces (eV/Å, ±0.009), distorted molecules. Atoms in the order of the SMILES, hydrogens last

**CP(C)[C@H]1CCC=C1F**

Energy above the relaxed shape: 1.272 eV

21
positions, forces
C 0.625 -2.562 -0.167 1.928 0.090 -3.761
P -0.102 -1.176 -1.126 -1.739 -1.023 0.155
C -1.692 -1.006 -0.103 3.737 0.176 -0.295
C 0.807 0.244 -0.541 3.848 1.182 -2.421
C 0.238 1.618 -1.010 -3.863 -2.444 -0.489
C -0.467 2.181 0.224 2.449 0.399 0.876
C 0.265 1.503 1.340 1.833 -1.535 -0.015
C 1.055 0.519 0.875 -0.736 -0.914 0.550
F 1.830 -0.397 1.563 -0.864 1.427 -0.344
H 0.099 -3.444 -0.451 -0.549 -0.675 0.103
H 1.681 -2.720 -0.560 -1.137 0.238 0.571
H 0.665 -2.386 0.829 -0.026 0.309 3.046
H -2.208 -1.876 -0.151 -1.550 -2.681 -0.194
H -2.247 -0.253 -0.501 -1.685 2.248 -0.959
H -1.394 -0.817 0.895 0.052 0.335 1.092
H 1.856 0.105 -1.101 -1.893 0.166 1.098
H -0.567 1.482 -1.831 1.524 0.199 0.946
H 0.959 2.270 -1.329 1.910 1.370 -0.871
H -0.220 3.244 0.332 -1.107 -0.026 -0.256
H -1.463 1.857 0.283 -1.664 0.424 -0.079
H 0.305 1.705 2.367 -0.470 0.737 1.246

**C#CCC(=O)NC(C)=O**

Energy above the relaxed shape: 0.778 eV

16
positions, forces
C 2.713 1.756 0.535 5.846 -0.664 1.083
C 1.587 1.933 0.354 -6.128 0.659 -0.604
C 0.136 2.022 0.205 -0.068 -0.084 -2.605
C -0.621 0.670 0.020 0.633 0.666 -0.864
O -1.804 0.651 -0.196 -0.293 0.187 0.325
N 0.192 -0.437 -0.010 0.895 0.163 0.602
C -0.132 -1.761 -0.091 0.604 -3.127 -0.116
C -1.540 -2.096 -0.357 -0.937 -2.487 -4.550
O 0.725 -2.660 0.020 -1.115 2.279 -0.084
H 3.743 1.676 0.782 0.012 -0.082 -0.164
H -0.342 2.475 1.026 -0.371 0.755 1.090
H -0.108 2.675 -0.723 0.222 -1.189 1.490
H 1.162 -0.328 0.225 0.328 0.401 -0.007
H -2.227 -1.776 0.332 -1.396 0.866 1.863
H -1.732 -3.224 -0.598 0.934 1.921 0.970
H -1.912 -1.632 -1.351 0.833 -0.265 1.571

**CC(=O)Nc1ccc(C2CC2)[nH]1**

Energy above the relaxed shape: 0.662 eV

24
positions, forces
C 0.157 -0.531 -4.380 -0.537 -2.510 1.125
C -0.113 -0.279 -2.898 -0.312 0.737 -2.981
O -1.217 0.054 -2.536 -1.344 0.115 0.852
N 0.944 -0.341 -2.136 3.381 -0.156 3.344
C 0.992 -0.082 -0.710 -1.273 -0.482 -2.035
C 1.978 -0.248 0.171 2.933 0.158 2.151
C 1.508 0.154 1.515 -1.980 -0.552 -4.552
C 0.179 0.463 1.294 -0.538 0.268 0.962
C -0.886 0.896 2.264 0.365 0.272 -0.674
C -1.874 -0.141 2.803 1.362 0.499 -0.329
C -0.774 0.451 3.682 0.316 -2.081 -0.980
N -0.108 0.315 -0.045 -2.525 0.628 -0.416
H -0.361 -1.505 -4.581 0.476 0.734 -0.037
H 1.195 -0.663 -4.621 0.421 0.106 -0.125
H -0.315 0.180 -4.990 -0.498 1.124 -0.589
H 1.877 -0.574 -2.491 -1.072 0.149 -0.102
H 3.020 -0.500 -0.052 -0.578 -0.018 -0.003
H 2.015 0.152 2.397 1.253 0.022 2.044
H -1.252 1.927 2.095 0.075 -0.797 0.182
H -1.760 -1.147 2.415 0.050 0.125 0.212
H -2.861 0.195 2.955 -0.931 0.231 0.182
H -1.054 1.085 4.456 -0.484 1.085 1.055
H 0.009 -0.266 3.953 -0.180 0.503 -0.255
H -1.034 0.423 -0.547 1.617 -0.161 0.970

**N#CCCN(C=O)C[C@H]1CO1**

Energy above the relaxed shape: 11.643 eV

21
positions, forces
N 1.288 2.767 -0.900 -5.057 -2.112 5.856
C 0.534 2.447 0.059 11.893 4.406 -17.421
C -0.046 2.177 1.121 -3.137 -3.485 9.462
C -0.233 0.563 1.300 2.370 4.037 -9.386
N -0.807 0.097 -0.049 -0.867 0.153 2.396
C -2.147 0.482 -0.197 10.695 -12.642 -12.486
O -2.685 0.991 0.548 -11.201 12.683 15.889
C -0.044 -0.731 -1.013 -2.307 1.499 3.053
C 0.485 -2.071 -0.275 -28.039 7.522 2.058
C 1.405 -2.408 -0.889 24.387 -11.269 -9.784
O 1.352 -1.848 0.550 6.392 0.714 5.194
H -0.977 2.616 0.947 -2.044 0.851 1.325
H 0.689 2.677 1.819 -1.616 -0.572 0.619
H -0.775 0.516 2.049 -5.616 -1.406 6.624
H 0.713 0.262 1.465 2.890 -1.735 0.241
H -2.750 -0.120 -0.845 0.347 -0.683 -2.600
H 0.679 0.001 -1.069 3.095 0.421 -1.417
H -0.688 -0.636 -1.886 0.288 -1.204 -0.356
H -0.511 -2.647 -0.181 1.589 0.229 0.767
H 2.259 -1.848 -1.524 -2.814 -1.083 1.213
H 1.836 -3.665 -0.646 -1.247 3.673 -1.248